## Enthalpies of isomers (computed, isolated molecules, 298.15 K)

### C14H20N2O2S (±0.8 kcal/mol)

isomer: ΔH relative to the lowest isomer listed (kcal/mol)
CCc1nccc(S(=O)(=O)[C@]23CCC[C@H]2C3)c1NC: 42.2
C=C[C@H]1CCN[C@H](S(=O)(=O)Nc2ccccc2)CC1: 35.6
O=S(=O)(Nc1ccccc1)[C@H]1C[C@H]2CCC[C@H]2CN1: 15.0
CN(C)c1ccc(NC(=O)[C@H]2CCC[C@@H](O)S2)cc1: 10.4
O=C(Cc1nccs1)N[C@H]1CC[C@@H]2COCC[C@H]2C1: 0.0

### C13H17FOSi (±0.3 kcal/mol)

C[Si](C)(C)/C=C\C(=O)Cc1ccc(F)cc1: 0.8
C[Si](C)(C)/C=C/C(=O)Cc1ccc(F)cc1: 0.0

### C10H14O2 (±0.5 kcal/mol)

COCCOCc1ccccc1: 39.1
Cc1ccc(CC(C)(O)O)cc1: 0.0

### C6H11NO (±0.18 kcal/mol)

NC/C=C\C=C/CO: 3.5
NC/C=C/C=C\CO: 1.7
NC/C=C\C=C\CO: 1.6
NC/C=C/C=C/CO: 0.0